Bonds broken and formed (computed, isolated molecules, 298.15 K, bond dissociation enthalpies in kJ/mol, ±2 kJ/mol):

CS(=O)(=O)c1cccc(C(F)(F)F)n1 + chloromethane, CCl -> methane, C + O=S(=O)(CCl)c1cccc(C(F)(F)F)n1
Broken: H-C in CS(=O)(=O)c1cccc(C(F)(F)F)n1 438.9, C-Cl in chloromethane, CCl 349.7
Formed: H-C in methane, C 438.0, C-Cl in O=S(=O)(CCl)c1cccc(C(F)(F)F)n1 345.7
ΔH = 788.6 - 783.7 = 4.9 kJ/mol

C#CCNC(=O)C(C)N + ammonia, N -> C#CCNN + CC(N)C=O
Broken: N-C in C#CCNC(=O)C(C)N 409.7, N-H in ammonia, N 448.6
Formed: N-N in C#CCNN 278.0, C-H in CC(N)C=O 371.2
ΔH = 858.3 - 649.2 = 209.1 kJ/mol

O=CCC(O)CC(F)(F)F + methane, C -> CC(O)CC(F)(F)F + acetaldehyde, CC=O
Broken: C-C in O=CCC(O)CC(F)(F)F 338.9, C-H in methane, C 438.0
Formed: C-C in CC(O)CC(F)(F)F 366.3, C-H in acetaldehyde, CC=O 398.6
ΔH = 776.9 - 764.9 = 12.0 kJ/mol